Calculated enthalpies of isomers (gas phase, 298.15 K, from a machine-learned potential, ±0.2 kcal/mol)

C7H6F3NO:

isomer: enthalpy above the lowest of these (kcal/mol)
- C=C(C#N)CO/C=C/C(F)(F)F: 0.0
- C=C(C#N)CO/C=C\C(F)(F)F: 2.6

C9H11NO2:

- CC(=O)CCC(=O)/C=C/CC#N: 0.0
- CC(=O)CCC(=O)/C=C\CC#N: 1.4